# Enthalpies of isomers, calculated (gas phase, 298.15 K)

## C6H7BrF3NO (±0.2 kcal/mol)

isomer                              relative enthalpy (kcal/mol)
CC(=O)[C@@H]1CN(C(F)(F)F)[C@H]1Br   0.0
CC(=O)[C@@H]1CN(C(F)(F)F)[C@@H]1Br  1.3

## C16H27BrN2OS3 (±0.3 kcal/mol)

isomer                                                                 relative enthalpy (kcal/mol)
CC#CN1CC[C@@H](O[C@@](S)(Br)[C@H]2[C@@H](C)[C@@H](S)C[C@@H]2N(C)C)SC1  0.0
CC#CN1CC[C@@H](O[C@](S)(Br)[C@@H]2[C@@H](C)[C@@H](S)C[C@H]2N(C)C)SC1   0.7
CC#CN1CC[C@@H](O[C@@](S)(Br)[C@@H]2[C@H](C)[C@@H](S)C[C@@H]2N(C)C)SC1  6.5
CC#CN1CC[C@@H](O[C@](S)(Br)[C@@H]2[C@H](C)[C@@H](S)C[C@@H]2N(C)C)SC1   7.3

## C14H22BN3O4 (±0.3 kcal/mol)

isomer                                                     relative enthalpy (kcal/mol)
C=C[C@@]1(C(=O)N[C@@H]2CO[C@](C#N)(B(O)O)C2)NCCC[C@@H]1C   0.0
C=C[C@@]1(C(=O)N[C@@H]2CO[C@](C#N)(B(O)O)C2)NCCC[C@H]1C    0.0
C=C[C@@]1(C(=O)N[C@@H]2CO[C@@](C#N)(B(O)O)C2)NCCC[C@@H]1C  0.8
C=C[C@@]1(C(=O)N[C@@H]2CO[C@@](C#N)(B(O)O)C2)NCCC[C@H]1C   1.3

## C6H10ClNO2 (±0.5 kcal/mol)

isomer                           relative enthalpy (kcal/mol)
O=C(O)N1CCC(Cl)CC1               0.0
CC(=O)[C@@H](Cl)CCC(N)=O         7.9
NC(=O)[C@@H]1CCC[C@@H](Cl)O1     9.0
NC(=O)[C@@H](CC=O)CCCl           12.5
CC(=O)NCC(=O)CCCl                13.1
CC(=O)NCC[C@@H](Cl)C=O           18.5
CC(=O)N[C@@H]1CC[C@]1(O)Cl       20.7
CN(C)[C@@H]1C[C@@H](Cl)C(=O)O1   27.4
NCCC(=O)/C=C(\O)CCl              27.8
O=C(NCCl)OCC1CC1                 31.5
CO[C@@](O)(CCl)CCC#N             34.5
O=[N+]([O-])[C@@H]1CCCC[C@H]1Cl  73.6

## C8H9N3O2 (±0.6 kcal/mol)

isomer                         relative enthalpy (kcal/mol)
CC(=O)Nc1ccc(C(N)=O)cn1        0.0
CC(=O)Nc1ccncc1C(N)=O          0.9
CC(=O)Nc1ncccc1C(N)=O          2.8
CC(=O)Nc1cnc(C(C)=O)cn1        19.1
NCc1c(N)cc(O)c2ncoc12          26.3
CNc1nc2ccc(NO)cc2o1            64.2
CC(=O)[C@@H]1C[C@H]1Oc1nccnn1  81.0
N=C(CN)c1ccc([N+](=O)[O-])cc1  96.4

## C11H19BrClN3O4S (±0.3 kcal/mol)

isomer                                                                    relative enthalpy (kcal/mol)
C[C@@](Cl)(CBr)[C@@H]1[C@@H](S(N)(=O)=O)[C@]2([C@@H](N)O)CC[C@]12C(N)=O   0.0
C[C@@](Cl)(CBr)[C@H]1[C@@H](S(N)(=O)=O)[C@@]2([C@@H](N)O)CC[C@@]12C(N)=O  6.2
C[C@@](Cl)(CBr)[C@@H]1[C@@H](S(N)(=O)=O)[C@]2([C@@H](N)O)CC[C@@]12C(N)=O  60.2
C[C@@](Cl)(CBr)[C@H]1[C@@H](S(N)(=O)=O)[C@@]2([C@@H](N)O)CC[C@]12C(N)=O   75.1

## C4H12BN3O3 (±0.2 kcal/mol)

isomer                      relative enthalpy (kcal/mol)
NC[C@@]1(N)NCO[C@@H]1B(O)O  0.0
NC[C@@]1(N)NCO[C@H]1B(O)O   2.8

## C10H15F3N4O3 (±0.9 kcal/mol)

isomer                                               relative enthalpy (kcal/mol)
CC[C@@H](COC(F)(F)F)n1nnc(C(N)=O)c1CCO               0.0
C[C@@H]([C@@H]1CCN[C@@H]1OC(F)(F)F)[C@H](CO)c1nnon1  56.9